Electron affinities of radicals, computed (isolated molecules, 298.15 K, ±0.5 kcal/mol)

radical,anion,electron affinity (kcal/mol)
C=CCCC(C)O[O],C=CCCC(C)O[O-],31.4
C=CCCC(C)OS([O])(=O)=O,C=CCCC(C)OS(=O)(=O)[O-],111.6